Computed positions (bohr) and forces (hartree/bohr, ±0.00018), distorted molecules. Atoms in the order of the SMILES, hydrogens last

CC(=O)OC/N=C/O:

Energy above the relaxed shape: 0.0808 hartree

| atom | x (bohr) | y (bohr) | z (bohr) | Fx (hartree/bohr) | Fy (hartree/bohr) | Fz (hartree/bohr) |
| --- | --- | --- | --- | --- | --- | --- |
| C1 | 3.373 | 3.661 | 1.042 | -0.0022 | -0.1346 | 0.0910 |
| C2 | 2.120 | 1.320 | -0.087 | 0.0006 | 0.0097 | -0.0044 |
| O3 | 2.889 | -0.801 | -0.266 | 0.0211 | 0.0003 | 0.0037 |
| O4 | -0.222 | 1.857 | -0.756 | 0.0004 | 0.0834 | -0.0001 |
| C5 | -1.642 | 0.242 | -2.000 | 0.0189 | -0.1329 | 0.0129 |
| N6 | -2.838 | -1.409 | 0.238 | -0.0252 | 0.1322 | -0.0677 |
| C7 | -2.227 | -3.568 | 0.067 | 0.0468 | -0.1371 | 0.0404 |
| O8 | -3.060 | -5.224 | 1.950 | -0.0548 | 0.0418 | 0.0010 |
| H9 | 2.242 | 3.950 | 2.854 | 0.0183 | -0.0047 | -0.0180 |
| H10 | 3.440 | 5.312 | 0.268 | 0.0003 | 0.0916 | -0.0653 |
| H11 | 5.238 | 2.844 | 1.520 | -0.0058 | 0.0180 | 0.0031 |
| H12 | -0.385 | -1.163 | -3.312 | -0.0258 | 0.0308 | 0.0322 |
| H13 | -2.976 | 0.977 | -3.233 | -0.0295 | 0.0252 | -0.0080 |
| H14 | -0.691 | -4.583 | -0.949 | -0.0154 | 0.0141 | -0.0057 |
| H15 | -4.621 | -4.173 | 2.643 | 0.0522 | -0.0379 | -0.0148 |

COc1ccc(C/C(O)=C\[N+](=O)[O-])cc1:

Energy above the relaxed shape: 0.0833 hartree

| atom | x (bohr) | y (bohr) | z (bohr) | Fx (hartree/bohr) | Fy (hartree/bohr) | Fz (hartree/bohr) |
| --- | --- | --- | --- | --- | --- | --- |
| C1 | -1.838 | -8.015 | 3.300 | 0.1083 | -0.0789 | -0.0437 |
| O2 | -1.161 | -7.226 | 0.690 | -0.0143 | -0.0107 | 0.0440 |
| C3 | -0.468 | -4.802 | 0.464 | -0.0059 | 0.0358 | 0.0823 |
| C4 | -0.316 | -2.888 | 2.521 | -0.0442 | -0.1069 | 0.0374 |
| C5 | 0.274 | -0.486 | 2.164 | 0.0173 | 0.0408 | -0.0180 |
| C6 | 0.954 | 0.317 | -0.303 | -0.0034 | 0.0182 | 0.0294 |
| C7 | 1.689 | 3.007 | -0.819 | 0.0130 | 0.0040 | 0.0117 |
| C8 | -0.547 | 4.654 | -1.520 | -0.0065 | 0.0182 | -0.0098 |
| O9 | -2.980 | 3.623 | -1.583 | 0.0448 | 0.0002 | 0.0023 |
| C10 | -0.324 | 7.181 | -2.138 | -0.1134 | -0.0626 | 0.0147 |
| N11 | 1.794 | 8.528 | -2.105 | -0.0998 | 0.1546 | -0.0651 |
| O12 | 1.539 | 10.872 | -2.790 | -0.0088 | -0.0303 | 0.0172 |
| O13 | 3.711 | 7.686 | -1.816 | 0.1759 | -0.0874 | 0.0408 |
| C14 | 0.820 | -1.431 | -2.149 | 0.0207 | 0.0036 | -0.0588 |
| C15 | 0.159 | -3.927 | -1.768 | 0.0111 | -0.0385 | -0.0936 |
| H16 | -0.120 | -7.822 | 4.594 | -0.0231 | 0.0010 | -0.0188 |
| H17 | -3.318 | -7.179 | 4.031 | -0.0765 | 0.0505 | 0.0295 |
| H18 | -2.213 | -10.129 | 3.157 | 0.0040 | 0.0301 | -0.0017 |
| H19 | -0.959 | -3.641 | 4.479 | 0.0159 | 0.0206 | -0.0347 |
| H20 | 0.326 | 0.842 | 3.715 | -0.0008 | -0.0005 | 0.0011 |
| H21 | 3.178 | 3.088 | -2.282 | -0.0118 | 0.0011 | 0.0026 |
| H22 | 2.670 | 3.885 | 0.864 | -0.0138 | -0.0099 | -0.0155 |
| H23 | -2.744 | 1.785 | -1.388 | -0.0033 | 0.0157 | -0.0005 |
| H24 | -2.154 | 8.152 | -2.467 | 0.0237 | -0.0021 | -0.0006 |
| H25 | 1.444 | -0.874 | -4.099 | -0.0090 | -0.0054 | 0.0200 |
| H26 | 0.178 | -5.460 | -3.374 | -0.0001 | 0.0388 | 0.0276 |

CC(C)C(=O)C(=O)Br:

Energy above the relaxed shape: 0.0676 hartree

| atom | x (bohr) | y (bohr) | z (bohr) | Fx (hartree/bohr) | Fy (hartree/bohr) | Fz (hartree/bohr) |
| --- | --- | --- | --- | --- | --- | --- |
| C1 | 2.058 | 0.607 | 1.800 | 0.0068 | -0.0004 | 0.0100 |
| C2 | -0.383 | -0.507 | 0.709 | 0.0132 | -0.0291 | 0.0589 |
| C3 | -2.707 | 0.481 | 2.074 | -0.0024 | 0.0022 | -0.0066 |
| C4 | -0.225 | -0.180 | -1.875 | -0.1357 | 0.1655 | -0.1373 |
| O5 | -1.872 | 1.663 | -3.016 | 0.0852 | -0.0969 | 0.0591 |
| C6 | 1.376 | -1.390 | -3.740 | 0.0141 | -0.0092 | 0.0027 |
| O7 | 2.475 | -3.211 | -3.042 | 0.0185 | -0.0243 | -0.0070 |
| Br8 | 1.715 | -0.064 | -7.120 | -0.0036 | -0.0013 | 0.0099 |
| H9 | 2.031 | 2.662 | 1.659 | -0.0013 | -0.0008 | -0.0013 |
| H10 | 3.728 | -0.104 | 0.831 | -0.0002 | 0.0001 | 0.0004 |
| H11 | 2.213 | 0.100 | 3.788 | 0.0003 | 0.0003 | -0.0001 |
| H12 | -0.269 | -2.563 | 0.854 | 0.0019 | -0.0051 | 0.0133 |
| H13 | -4.435 | -0.312 | 1.288 | 0.0009 | 0.0005 | -0.0004 |
| H14 | -2.606 | -0.017 | 4.068 | 0.0020 | -0.0010 | -0.0009 |
| H15 | -2.823 | 2.528 | 1.915 | 0.0001 | -0.0004 | -0.0008 |

CC(C)(C)CO/C=C\c1ccc(N)cc1:

Energy above the relaxed shape: 0.2530 hartree

| atom | x (bohr) | y (bohr) | z (bohr) | Fx (hartree/bohr) | Fy (hartree/bohr) | Fz (hartree/bohr) |
| --- | --- | --- | --- | --- | --- | --- |
| C1 | -4.518 | -2.225 | 6.744 | -0.0370 | -0.0460 | 0.0100 |
| C2 | -2.535 | -1.895 | 4.585 | -0.1235 | 0.0652 | -0.0160 |
| C3 | -0.090 | -1.914 | 5.476 | 0.1046 | -0.0071 | 0.0838 |
| C4 | -2.972 | -3.743 | 2.636 | -0.0302 | -0.0911 | -0.0088 |
| C5 | -3.283 | 0.732 | 3.400 | 0.1030 | 0.0333 | 0.0292 |
| O6 | -1.642 | 1.159 | 1.189 | 0.0063 | 0.0505 | -0.0088 |
| C7 | -1.615 | 3.777 | 0.145 | -0.0980 | -0.0423 | 0.0741 |
| C8 | -0.501 | 4.371 | -1.951 | 0.0435 | -0.0793 | 0.0187 |
| C9 | 1.343 | 2.623 | -3.086 | -0.0048 | 0.1637 | -0.1179 |
| C10 | 2.212 | 0.336 | -2.896 | -0.0725 | -0.0393 | 0.1115 |
| C11 | 3.763 | -0.873 | -4.497 | 0.0411 | -0.0872 | 0.0455 |
| C12 | 4.984 | 0.213 | -6.367 | -0.0687 | 0.1082 | 0.0007 |
| N13 | 6.156 | -1.030 | -8.171 | 0.0770 | -0.0867 | -0.0120 |
| C14 | 4.109 | 2.858 | -6.898 | 0.0033 | 0.0158 | -0.0423 |
| C15 | 2.326 | 4.227 | -5.633 | 0.1199 | -0.3299 | 0.1491 |
| H16 | -6.750 | -2.166 | 6.098 | 0.0604 | -0.0049 | 0.0100 |
| H17 | -4.410 | -0.859 | 8.293 | 0.0068 | 0.0022 | -0.0061 |
| H18 | -4.123 | -4.234 | 7.717 | -0.0129 | 0.0422 | -0.0225 |
| H19 | 1.308 | -1.770 | 4.032 | 0.0092 | 0.0021 | -0.0143 |
| H20 | 0.351 | -3.810 | 6.500 | -0.0072 | 0.0316 | -0.0136 |
| H21 | 0.365 | -0.291 | 6.866 | -0.0092 | -0.0267 | -0.0182 |
| H22 | -2.826 | -5.721 | 3.546 | 0.0045 | 0.0245 | -0.0146 |
| H23 | -1.807 | -3.748 | 1.001 | 0.0192 | 0.0067 | -0.0085 |
| H24 | -4.888 | -3.842 | 1.858 | -0.0019 | 0.0106 | 0.0054 |
| H25 | -2.729 | 2.313 | 4.840 | -0.0177 | -0.0264 | -0.0217 |
| H26 | -5.069 | 0.919 | 2.730 | -0.0598 | -0.0010 | -0.0102 |
| H27 | -3.342 | 5.006 | 0.796 | 0.0376 | -0.0256 | -0.0024 |
| H28 | -1.135 | 6.028 | -2.683 | -0.0014 | 0.0464 | -0.0292 |
| H29 | 1.163 | -0.600 | -1.126 | 0.0351 | 0.0058 | -0.0418 |
| H30 | 4.373 | -2.807 | -3.766 | -0.0108 | 0.0210 | -0.0221 |
| H31 | 7.628 | -2.141 | -7.359 | -0.0387 | -0.0094 | -0.0027 |
| H32 | 7.460 | -0.015 | -8.889 | 0.0276 | 0.0550 | -0.0475 |
| H33 | 4.591 | 3.854 | -8.740 | 0.0084 | -0.0231 | 0.0189 |
| H34 | 1.629 | 5.638 | -6.095 | -0.1132 | 0.2413 | -0.0761 |

C=CC[C@H](Cl)[S@@](C)=O:

Energy above the relaxed shape: 0.3610 hartree

| atom | x (bohr) | y (bohr) | z (bohr) | Fx (hartree/bohr) | Fy (hartree/bohr) | Fz (hartree/bohr) |
| --- | --- | --- | --- | --- | --- | --- |
| C1 | 2.944 | -3.484 | -2.682 | 0.2364 | 0.0621 | -0.0603 |
| C2 | 0.783 | -3.299 | -2.028 | -0.1361 | 0.0486 | 0.1794 |
| C3 | 0.379 | -2.332 | 1.140 | -0.5229 | -0.0670 | -0.2786 |
| C4 | -1.736 | -0.136 | 1.317 | 0.1944 | -0.0063 | -0.0053 |
| Cl5 | -4.279 | -0.733 | -0.006 | -0.1132 | -0.0222 | -0.0514 |
| S6 | 0.073 | 2.698 | -0.132 | 0.1298 | -0.1904 | -0.1405 |
| C7 | -1.569 | 4.601 | 1.055 | -0.0357 | 0.2431 | -0.0219 |
| O8 | 2.657 | 2.926 | 0.877 | 0.0033 | -0.0071 | 0.0148 |
| H9 | 3.536 | -3.627 | -4.570 | 0.0000 | -0.0296 | -0.0293 |
| H10 | 4.618 | -2.201 | -1.896 | -0.0380 | -0.0345 | 0.0045 |
| H11 | -0.766 | -4.143 | -2.689 | -0.0587 | -0.0251 | -0.0348 |
| H12 | -0.753 | -4.149 | 1.864 | 0.0241 | 0.0367 | -0.0096 |
| H13 | 1.715 | -2.349 | 1.799 | 0.4519 | 0.0213 | 0.2255 |
| H14 | -1.571 | 0.605 | 3.056 | -0.0190 | 0.0145 | 0.0744 |
| H15 | -3.289 | 4.675 | 0.424 | -0.1041 | -0.0083 | -0.0425 |
| H16 | -0.815 | 6.741 | -0.061 | -0.0183 | -0.0545 | 0.0419 |
| H17 | -1.656 | 4.843 | 2.836 | 0.0060 | 0.0186 | 0.1338 |

C#C/C=C\C=N\c1ccc(C)cc1:

Energy above the relaxed shape: 0.0797 hartree

| atom | x (bohr) | y (bohr) | z (bohr) | Fx (hartree/bohr) | Fy (hartree/bohr) | Fz (hartree/bohr) |
| --- | --- | --- | --- | --- | --- | --- |
| C1 | -0.110 | 8.443 | 4.000 | 0.0346 | -0.0686 | 0.0471 |
| C2 | 0.786 | 6.693 | 5.242 | -0.0264 | 0.0429 | -0.0265 |
| C3 | 1.683 | 4.779 | 6.815 | 0.0125 | -0.0715 | -0.0259 |
| C4 | 1.899 | 2.249 | 6.057 | -0.0286 | 0.0599 | -0.0562 |
| C5 | 1.053 | 1.436 | 3.379 | -0.0024 | 0.0739 | 0.0716 |
| N6 | 1.155 | -0.836 | 2.846 | 0.0245 | -0.0274 | 0.0357 |
| C7 | 0.492 | -1.589 | 0.564 | -0.0112 | 0.0042 | -0.1039 |
| C8 | -0.647 | -3.904 | 0.250 | -0.0248 | -0.0162 | -0.0660 |
| C9 | -1.576 | -4.811 | -2.124 | 0.0697 | 0.1326 | -0.0299 |
| C10 | -1.087 | -3.210 | -4.458 | -0.0374 | -0.0528 | 0.0383 |
| C11 | -2.060 | -4.159 | -7.114 | 0.0518 | -0.0810 | 0.0788 |
| C12 | 0.039 | -0.880 | -4.055 | 0.0173 | 0.0104 | -0.0513 |
| C13 | 0.907 | -0.097 | -1.737 | -0.0448 | -0.0804 | 0.0377 |
| H14 | -0.730 | 10.013 | 3.127 | -0.0179 | 0.0406 | -0.0267 |
| H15 | 2.476 | 5.259 | 8.565 | 0.0054 | 0.0095 | 0.0238 |
| H16 | 2.749 | 0.837 | 7.125 | 0.0113 | -0.0196 | 0.0219 |
| H17 | 0.131 | 2.956 | 2.257 | 0.0087 | -0.0113 | -0.0001 |
| H18 | -1.048 | -5.082 | 1.736 | -0.0027 | -0.0221 | 0.0417 |
| H19 | -2.327 | -6.502 | -2.417 | -0.0342 | -0.0716 | -0.0036 |
| H20 | -1.720 | -2.759 | -8.335 | 0.0019 | 0.0487 | -0.0544 |
| H21 | -0.842 | -5.971 | -7.649 | -0.0206 | 0.0402 | 0.0074 |
| H22 | -3.916 | -4.933 | -6.947 | -0.0161 | 0.0072 | -0.0038 |
| H23 | 0.555 | 0.310 | -5.842 | -0.0125 | -0.0198 | 0.0366 |
| H24 | 1.822 | 1.526 | -1.617 | 0.0419 | 0.0721 | 0.0078 |